Geometry and vibrations (calculated, isolated molecules, Å, at the energy minimum)

CSCNC(=O)CO, C4H9NO2S

17
CSCNC(=O)CO
H -1.1388 -0.5360 1.5142
H -0.9600 -1.4057 3.0449
O 0.4121 1.5987 0.0004
C 1.5140 -0.9672 0.3231
H -1.7577 0.2618 -1.7423
H 1.9002 -0.0698 0.7983
H -0.8898 2.6736 -1.0517
H 0.0929 -0.0196 2.6886
S 0.7459 -2.0430 1.5520
C -0.9251 0.9618 -1.8623
H 2.3408 -1.5380 -0.0941
C -0.4255 -0.8743 2.2619
H 0.2152 -1.2495 -1.3173
N 0.6199 -0.5436 -0.7263
O -1.3800 2.2802 -1.7882
C 0.0975 0.7036 -0.7676
H -0.4615 0.7670 -2.8335

Harmonic vibrations (cm^-1): 46, 59, 74, 97, 169, 198, 268, 325, 373, 445, 475, 511, 606, 692, 716, 767, 852, 963, 978, 1040, 1046, 1067, 1148, 1242, 1266, 1281, 1318, 1339, 1366, 1464, 1468, 1475, 1487, 1510, 1568, 1747, 3014, 3048, 3052, 3082, 3142, 3150, 3155, 3629, 3698
Zero-point energy: 86.4 kcal/mol
Entropy at 298.15 K (vibrations below 60 cm^-1 counted as 60): 415.4 J/(mol K)
Rotational constants (GHz): 3.775, 0.822, 0.775

CSCNC(=O)COS(=O)(=O)O, C4H9NO5S2

21
CSCNC(=O)COS(=O)(=O)O
C -0.1776 2.3696 0.7324
O -1.2218 -0.2275 0.7733
N 0.5353 1.1607 1.0924
H 1.1671 -1.2271 2.3450
S -0.0533 -2.7770 -0.5045
H -0.0519 2.0125 -2.9520
C -0.2806 1.7102 -1.9333
O 0.1483 -4.1511 -0.7255
H -1.6960 -1.6452 -0.0090
H 0.0268 3.1495 1.4622
H -1.2380 2.1348 0.7418
C -0.0304 -0.0552 1.0106
C 0.9319 -1.2043 1.2830
S 0.3183 3.0334 -0.8657
H 0.2224 0.7689 -1.7241
H -1.3559 1.5904 -1.8254
H 1.5395 1.2147 1.1354
O 0.3683 -2.4759 1.0055
O 0.5798 -1.7886 -1.3109
O -1.5788 -2.5311 -0.4400
H 1.8466 -1.0615 0.7087

Harmonic vibrations (cm^-1): 32, 51, 70, 95, 118, 168, 192, 203, 246, 282, 296, 340, 393, 408, 472, 527, 551, 562, 591, 619, 708, 723, 746, 772, 786, 859, 925, 966, 981, 1029, 1041, 1056, 1138, 1230, 1254, 1280, 1303, 1334, 1342, 1370, 1417, 1468, 1469, 1477, 1480, 1494, 1577, 1728, 3052, 3072, 3087, 3133, 3146, 3153, 3156, 3288, 3618
Zero-point energy: 97.0 kcal/mol
Entropy at 298.15 K (vibrations below 60 cm^-1 counted as 60): 475.5 J/(mol K)
Rotational constants (GHz): 1.575, 0.395, 0.361

CSCNC(=O)COc1ccccc1, C10H13NO2S

27
CSCNC(=O)COc1ccccc1
C 1.2209 -2.2784 -1.1436
H -0.9297 -0.7470 -3.7198
H -1.2099 0.4455 -1.5517
C -1.7692 -0.0851 2.8968
O -0.8602 1.9690 0.0611
H 1.1167 -1.5019 -0.3899
C -1.8365 0.7996 1.8331
H 1.4227 0.6845 0.8554
N -0.3411 0.3563 -2.0522
S -0.2577 -2.3722 -2.1671
H 0.8159 -0.6246 -3.4245
H 1.5190 -0.8636 2.7488
H 1.1457 2.5158 -0.0990
C 0.5241 0.4855 1.4204
H -2.6634 -0.3033 3.4630
C -0.1562 -0.7512 -2.9543
C -0.6881 1.0855 1.0959
H 0.0164 3.1550 -1.2973
H 2.0979 -2.0887 -1.7579
H 1.3233 -3.2410 -0.6488
H -0.5101 -1.3797 4.0668
C 0.2811 2.2745 -0.7149
C 0.6757 1.1714 -1.6890
H -2.7637 1.2811 1.5579
C 0.5754 -0.3999 2.4977
O 1.8116 1.1031 -2.1243
C -0.5605 -0.6903 3.2370

Harmonic vibrations (cm^-1): 24, 30, 62, 70, 86, 95, 153, 185, 216, 274, 290, 314, 372, 406, 421, 514, 525, 554, 578, 619, 624, 677, 706, 721, 766, 772, 800, 838, 839, 907, 960, 981, 983, 1000, 1014, 1036, 1043, 1048, 1094, 1106, 1117, 1172, 1199, 1240, 1255, 1289, 1292, 1333, 1336, 1361, 1364, 1379, 1465, 1474, 1489, 1490, 1499, 1531, 1561, 1639, 1652, 1751, 3050, 3075, 3076, 3132, 3141, 3146, 3150, 3185, 3192, 3204, 3209, 3215, 3620
Zero-point energy: 137.2 kcal/mol
Entropy at 298.15 K (vibrations below 60 cm^-1 counted as 60): 500.3 J/(mol K)
Rotational constants (GHz): 0.821, 0.445, 0.358